# Enthalpies of homolysis, computed (gas phase, 298.15 K, some bonds left out, ±0.6 kcal/mol)

## O=[N+]([O-])c1cccc(CNc2nncc3ncncc23)c1

bond: radicals formed; enthalpy of homolysis (kcal/mol)
- C-C: O=[N+]([O-])c1c[c]ccc1 + [CH2]Nc1nncc2ncncc12; 96.4
- C-N: [CH2]c1cccc([N+](=O)[O-])c1 + [NH]c1nncc2ncncc12; 66.7
- C-N: [NH]Cc1cccc([N+](=O)[O-])c1 + [c]1nncc2ncncc12; 103.5
- C-H: O=[N+]([O-])c1[c]ccc(CNc2nncc3ncncc23)c1 + hydrogen atom, [H]; 115.7
- C-H: O=[N+]([O-])c1c[c]cc(CNc2nncc3ncncc23)c1 + hydrogen atom, [H]; 113.5
- C-H: O=[N+]([O-])c1cc[c]c(CNc2nncc3ncncc23)c1 + hydrogen atom, [H]; 114.6
- C-H: O=[N+]([O-])c1cccc([CH]Nc2nncc3ncncc23)c1 + hydrogen atom, [H]; 84.6
- N-H: O=[N+]([O-])c1cccc(C[N]c2nncc3ncncc23)c1 + hydrogen atom, [H]; 93.8
- C-H: O=[N+]([O-])c1cccc(CNc2nn[c]c3ncncc23)c1 + hydrogen atom, [H]; 110.0
- C-H: O=[N+]([O-])c1cccc(CNc2nncc3n[c]ncc23)c1 + hydrogen atom, [H]; 109.4
- C-H: O=[N+]([O-])c1cccc(CNc2nncc3ncn[c]c23)c1 + hydrogen atom, [H]; 104.1
- C-H: O=[N+]([O-])c1[c]c(CNc2nncc3ncncc23)ccc1 + hydrogen atom, [H]; 114.9

## N#CCC#N

- C-C: [C]#N + [CH2]C#N; 105.8
- C-H: N#C[CH]C#N + hydrogen atom, [H]; 88.5

## OCc1coc(C2CC2)n1

- C-O: hydroxyl radical, [OH] + [CH2]c1coc(C2CC2)n1; 82.4
- C-C: [CH2]O + [c]1coc(C2CC2)n1; 107.2
- C-C: OCc1co[c]n1 + [CH]1CC1; 123.0
- O-H: [O]Cc1coc(C2CC2)n1 + hydrogen atom, [H]; 106.1
- C-H: O[CH]c1coc(C2CC2)n1 + hydrogen atom, [H]; 82.9
- C-H: OCc1[c]oc(C2CC2)n1 + hydrogen atom, [H]; 121.7
- C-H: OCc1coc([C]2CC2)n1 + hydrogen atom, [H]; 100.5
- C-H: OCc1coc(C2[CH]C2)n1 + hydrogen atom, [H]; 109.1

## O=C(NCOc1ccccc1)C1CCC2CCCC2C1

- C-N: O=[C]C1CCC2CCCC2C1 + [NH]COc1ccccc1; 98.6
- C-N: [NH]C(=O)C1CCC2CCCC2C1 + [CH2]Oc1ccccc1; 98.5
- C-O: [CH2]NC(=O)C1CCC2CCCC2C1 + phenoxy radical, [O]c1ccccc1; 65.6
- C-O: [O]CNC(=O)C1CCC2CCCC2C1 + phenyl radical, [c]1ccccc1; 104.0
- C-C: O=[C]NCOc1ccccc1 + [CH]1CCC2CCCC2C1; 89.7
- N-H: O=C([N]COc1ccccc1)C1CCC2CCCC2C1 + hydrogen atom, [H]; 109.4
- C-H: O=C(N[CH]Oc1ccccc1)C1CCC2CCCC2C1 + hydrogen atom, [H]; 97.0
- C-H: O=C(NCOc1[c]cccc1)C1CCC2CCCC2C1 + hydrogen atom, [H]; 113.2
- C-H: O=C(NCOc1c[c]ccc1)C1CCC2CCCC2C1 + hydrogen atom, [H]; 112.6
- C-H: O=C(NCOc1cc[c]cc1)C1CCC2CCCC2C1 + hydrogen atom, [H]; 113.6
- C-H: O=C(NCOc1ccccc1)[C]1CCC2CCCC2C1 + hydrogen atom, [H]; 92.5
- C-H: O=C(NCOc1ccccc1)C1[CH]CC2CCCC2C1 + hydrogen atom, [H]; 100.7
- C-H: O=C(NCOc1ccccc1)C1C[CH]C2CCCC2C1 + hydrogen atom, [H]; 99.7
- C-H: O=C(NCOc1ccccc1)C1CC[C]2CCCC2C1 + hydrogen atom, [H]; 94.9
- C-H: O=C(NCOc1ccccc1)C1CCC2[CH]CCC2C1 + hydrogen atom, [H]; 97.8
- C-H: O=C(NCOc1ccccc1)C1CCC2C[CH]CC2C1 + hydrogen atom, [H]; 96.8
- C-H: O=C(NCOc1ccccc1)C1CCC2CC[CH]C2C1 + hydrogen atom, [H]; 98.0
- C-H: O=C(NCOc1ccccc1)C1CCC2CCC[C]2C1 + hydrogen atom, [H]; 94.4
- C-H: O=C(NCOc1ccccc1)C1[CH]C2CCCC2CC1 + hydrogen atom, [H]; 97.8

## COP(=O)(OC)c1ncccc1C

- C-O: methyl radical, [CH3] + COP([O])(=O)c1ncccc1C; 91.3
- O-P: methoxy radical, C[O] + CO[P](=O)c1ncccc1C; 110.1
- C-P: CO[P](=O)OC + Cc1[c]nccc1; 95.1
- C-C: COP(=O)(OC)c1[c]cccn1 + methyl radical, [CH3]; 105.1
- C-H: [CH2]OP(=O)(OC)c1ncccc1C + hydrogen atom, [H]; 99.7
- C-H: COP(=O)(OC)c1n[c]ccc1C + hydrogen atom, [H]; 107.9
- C-H: COP(=O)(OC)c1nc[c]cc1C + hydrogen atom, [H]; 113.0
- C-H: COP(=O)(OC)c1ncc[c]c1C + hydrogen atom, [H]; 112.0
- C-H: [CH2]c1cccnc1P(=O)(OC)OC + hydrogen atom, [H]; 91.0

## CNc1ccc(C(C)C)c(C=CC2Cc3ccccc3C2)c1

- C-N: methyl radical, [CH3] + CC(C)c1ccc([NH])cc1C=CC1Cc2ccccc2C1; 71.1
- C-N: C[NH] + CC(C)c1cc[c]cc1C=CC1Cc2ccccc2C1; 100.2
- C-C: CNc1cc[c]c(C=CC2Cc3ccccc3C2)c1 + isopropyl radical, C[CH]C; 99.7
- C-C: C[CH]c1ccc(NC)cc1C=CC1Cc2ccccc2C1 + methyl radical, [CH3]; 74.8
- C-C: CNc1c[c]c(C(C)C)cc1 + [CH]=CC1Cc2ccccc2C1; 115.0
- C-C: [CH]=Cc1cc(NC)ccc1C(C)C + [CH]1Cc2ccccc2C1; 99.6
- C-H: [CH2]Nc1ccc(C(C)C)c(C=CC2Cc3ccccc3C2)c1 + hydrogen atom, [H]; 91.3
- N-H: C[N]c1ccc(C(C)C)c(C=CC2Cc3ccccc3C2)c1 + hydrogen atom, [H]; 87.5
- C-H: CNc1[c]cc(C(C)C)c(C=CC2Cc3ccccc3C2)c1 + hydrogen atom, [H]; 112.6
- C-H: CNc1c[c]c(C(C)C)c(C=CC2Cc3ccccc3C2)c1 + hydrogen atom, [H]; 111.0
- C-H: CNc1ccc([C](C)C)c(C=CC2Cc3ccccc3C2)c1 + hydrogen atom, [H]; 88.7
- C-H: [CH2]C(C)c1ccc(NC)cc1C=CC1Cc2ccccc2C1 + hydrogen atom, [H]; 101.3
- C-H: CNc1ccc(C(C)C)c([C]=CC2Cc3ccccc3C2)c1 + hydrogen atom, [H]; 101.1
- C-H: CNc1ccc(C(C)C)c(C=[C]C2Cc3ccccc3C2)c1 + hydrogen atom, [H]; 108.5
- C-H: CNc1ccc(C(C)C)c(C=C[C]2Cc3ccccc3C2)c1 + hydrogen atom, [H]; 78.3
- C-H: CNc1ccc(C(C)C)c(C=CC2[CH]c3ccccc3C2)c1 + hydrogen atom, [H]; 88.3
- C-H: CNc1ccc(C(C)C)c(C=CC2Cc3[c]cccc3C2)c1 + hydrogen atom, [H]; 112.4
- C-H: CNc1ccc(C(C)C)c(C=CC2Cc3c[c]ccc3C2)c1 + hydrogen atom, [H]; 112.6
- C-H: CNc1[c]c(C=CC2Cc3ccccc3C2)c(C(C)C)cc1 + hydrogen atom, [H]; 111.8

## FC(F)c1c[nH]nn1

- C-F: fluorine atom, [F] + F[CH]c1c[nH]nn1; 110.5
- C-C: F[CH]F + [c]1c[nH]nn1; 112.6
- C-H: F[C](F)c1c[nH]nn1 + hydrogen atom, [H]; 98.2
- C-H: FC(F)c1[c][nH]nn1 + hydrogen atom, [H]; 122.5
- N-H: FC(F)C1=C[N]N=N1 + hydrogen atom, [H]; 109.8

## CC#CCC(Cl)c1ccc(C#N)cc1

- C-C: methyl radical, [CH3] + [C]#CCC(Cl)c1ccc(C#N)cc1; 126.5
- C-C: [C]#CC + [CH2]C(Cl)c1ccc(C#N)cc1; 124.6
- C-C: [CH2]C#CC + N#Cc1ccc([CH]Cl)cc1; 64.9
- C-Cl: CC#CC[CH]c1ccc(C#N)cc1 + chlorine atom, [Cl]; 72.2
- C-C: CC#CC[CH]Cl + N#Cc1cc[c]cc1; 101.6
- C-C: CC#CCC(Cl)c1cc[c]cc1 + [C]#N; 133.9
- C-H: [CH2]C#CCC(Cl)c1ccc(C#N)cc1 + hydrogen atom, [H]; 91.4
- C-H: CC#C[CH]C(Cl)c1ccc(C#N)cc1 + hydrogen atom, [H]; 89.3
- C-H: CC#CC[C](Cl)c1ccc(C#N)cc1 + hydrogen atom, [H]; 86.9
- C-H: CC#CCC(Cl)c1[c]cc(C#N)cc1 + hydrogen atom, [H]; 113.8
- C-H: CC#CCC(Cl)c1c[c]c(C#N)cc1 + hydrogen atom, [H]; 114.6